Calculated positions (nm), a molecule relaxed and distorted. Atoms in the order of the SMILES, hydrogens last

**C=CCC/N=C(\Cc1ccc(Cl)cc1)OC**

35.6 kJ/mol higher:
{"atoms": ["C", "C", "C", "C", "N", "C", "C", "C", "C", "C", "C", "Cl", "C", "C", "O", "C", "H", "H", "H", "H", "H", "H", "H", "H", "H", "H", "H", "H", "H", "H", "H", "H"],
 "positions": [[-0.1811, -0.3329, 0.1103], [-0.1633, -0.2198, 0.1784], [-0.0357, -0.1807, 0.246], [0.0376, -0.0688, 0.1714], [0.094, -0.1195, 0.048], [0.0423, -0.087, -0.0628], [-0.0743, 0.0047, -0.0908], [-0.0348, 0.1503, -0.086], [0.0756, 0.1967, -0.1578], [0.1117, 0.3306, -0.1545], [0.0364, 0.4194, -0.0786], [0.0807, 0.5869, -0.0742], [-0.0736, 0.3761, -0.0064], [-0.1083, 0.2415, -0.0106], [0.094, -0.1335, -0.1789], [0.2078, -0.2182, -0.1654], [-0.1017, -0.406, 0.1021], [-0.2749, -0.3553, 0.0616], [-0.2449, -0.1484, 0.1843], [0.0308, -0.2669, 0.2527], [-0.0565, -0.1463, 0.3475], [0.1205, -0.0342, 0.2332], [-0.0295, 0.0165, 0.1572], [-0.1537, -0.0146, -0.0189], [-0.1125, -0.0205, -0.1897], [0.1338, 0.1271, -0.2168], [0.1971, 0.3664, -0.2099], [-0.1309, 0.4464, 0.0521], [-0.1941, 0.2072, 0.0459], [0.2356, -0.2454, -0.2667], [0.2792, -0.1719, -0.1216], [0.1828, -0.3066, -0.1073]]}

Relaxed:
{"atoms": ["C", "C", "C", "C", "N", "C", "C", "C", "C", "C", "C", "Cl", "C", "C", "O", "C", "H", "H", "H", "H", "H", "H", "H", "H", "H", "H", "H", "H", "H", "H", "H", "H"],
 "positions": [[-0.1811, -0.3329, 0.1103], [-0.1633, -0.2198, 0.1784], [-0.0357, -0.1807, 0.246], [0.0376, -0.0688, 0.1714], [0.094, -0.1195, 0.048], [0.0423, -0.087, -0.0628], [-0.0743, 0.0047, -0.0908], [-0.0348, 0.1503, -0.086], [0.0756, 0.1967, -0.1578], [0.1117, 0.3306, -0.1545], [0.0364, 0.4194, -0.0786], [0.0807, 0.5869, -0.0742], [-0.0736, 0.3761, -0.0064], [-0.1083, 0.2415, -0.0106], [0.094, -0.1335, -0.1789], [0.2078, -0.2182, -0.1654], [-0.1017, -0.406, 0.1021], [-0.2749, -0.3553, 0.0616], [-0.2449, -0.1484, 0.1843], [0.0308, -0.2669, 0.2527], [-0.0565, -0.1463, 0.3475], [0.1205, -0.0342, 0.2332], [-0.0295, 0.0165, 0.1572], [-0.1537, -0.0146, -0.0189], [-0.1125, -0.0205, -0.1897], [0.1338, 0.1271, -0.2168], [0.1971, 0.3664, -0.2099], [-0.1309, 0.4464, 0.0521], [-0.1941, 0.2072, 0.0459], [0.2356, -0.2454, -0.2667], [0.289, -0.1656, -0.1156], [0.1828, -0.3066, -0.1073]]}